# Vibrations of CC[C@@H]1CCNC[C@H]1C(=O)[C@@H]1CCCN1/C=N/O, C13H23N3O2, computed (gas phase, harmonic)

Harmonic vibrations (cm^-1): 18, 32, 35, 75, 88, 91, 131, 143, 146, 168, 195, 209, 235, 244, 277, 290, 311, 342, 356, 378, 386, 407, 431, 452, 474, 518, 563, 580, 606, 714, 768, 783, 803, 819, 847, 874, 890, 902, 913, 930, 944, 949, 960, 965, 990, 997, 1014, 1031, 1046, 1048, 1077, 1099, 1119, 1126, 1141, 1174, 1183, 1196, 1200, 1211, 1230, 1261, 1265, 1270, 1285, 1287, 1310, 1320, 1328, 1330, 1340, 1353, 1356, 1364, 1372, 1382, 1387, 1393, 1398, 1410, 1418, 1477, 1482, 1488, 1492, 1493, 1498, 1500, 1506, 1508, 1516, 1533, 1694, 1753, 3001, 3010, 3023, 3024, 3026, 3027, 3028, 3038, 3043, 3052, 3062, 3068, 3078, 3085, 3090, 3094, 3112, 3119, 3126, 3135, 3148, 3505, 3858
Zero-point energy: 226.8 kcal/mol
Entropy at 298.15 K (vibrations below 60 cm^-1 counted as 60): 576.2 J/(mol K)
Rotational constants (GHz): 0.519, 0.276, 0.250